Computed conformers (isolated molecules, atoms numbered as in the SMILES, hydrogens last, from a machine-learned potential, ±0.1 kcal/mol)

CC(C)(Cl)[C@H](CCCc1ccccn1)[C@@H]1CCCO1:

{"conformer": "1", "shape": "C1-C2-C5-C6 -54°; C2-C5-C6-C7 102°; C5-C6-C7-C8 -179°; C6-C7-C8-C9 -175°; C7-C8-C9-C10 -105°", "energy_above_the_lowest_kcal_per_mol": 0.00}
{"conformer": "2", "shape": "C1-C2-C5-C6 -51°; C2-C5-C6-C7 86°; C5-C6-C7-C8 48°; C6-C7-C8-C9 54°; C7-C8-C9-C10 -141°", "energy_above_the_lowest_kcal_per_mol": 0.01}
{"conformer": "3", "shape": "C1-C2-C5-C6 72°; C2-C5-C6-C7 175°; C5-C6-C7-C8 -178°; C6-C7-C8-C9 -68°; C7-C8-C9-C10 -14°", "energy_above_the_lowest_kcal_per_mol": 0.02}
{"conformer": "4", "shape": "C1-C2-C5-C6 -53°; C2-C5-C6-C7 97°; C5-C6-C7-C8 69°; C6-C7-C8-C9 -180°; C7-C8-C9-C10 101°", "energy_above_the_lowest_kcal_per_mol": 0.53}
{"conformer": "5", "shape": "C1-C2-C5-C6 67°; C2-C5-C6-C7 103°; C5-C6-C7-C8 75°; C6-C7-C8-C9 64°; C7-C8-C9-C10 -151°", "energy_above_the_lowest_kcal_per_mol": 1.39}

COc1ccc([C@H]2CC[C@@H](CO)C2=O)cc1:

{"conformer": "1", "shape": "C1-O2-C3-C4 0°; C5-C6-C7-C8 174°; C9-C10-C11-O12 -176°; C10-C11-O12-H30 -53°; hydrogen bond O12-H···O14 2.09 Å", "energy_above_the_lowest_kcal_per_mol": 0.00}
{"conformer": "2", "shape": "C1-O2-C3-C4 -179°; C5-C6-C7-C8 -69°; C9-C10-C11-O12 -180°; C10-C11-O12-H30 -45°; hydrogen bond O12-H···O14 2.04 Å", "energy_above_the_lowest_kcal_per_mol": 0.41}
{"conformer": "3", "shape": "C1-O2-C3-C4 -2°; C5-C6-C7-C8 -72°; C9-C10-C11-O12 -179°; C10-C11-O12-H30 -46°; hydrogen bond O12-H···O14 2.04 Å", "energy_above_the_lowest_kcal_per_mol": 0.48}
{"conformer": "4", "shape": "C1-O2-C3-C4 -179°; C5-C6-C7-C8 -14°; C9-C10-C11-O12 61°; C10-C11-O12-H30 73°", "energy_above_the_lowest_kcal_per_mol": 0.74}
{"conformer": "5", "shape": "C1-O2-C3-C4 -180°; C5-C6-C7-C8 -180°; C9-C10-C11-O12 -179°; C10-C11-O12-H30 -47°; hydrogen bond O12-H···O14 2.06 Å", "energy_above_the_lowest_kcal_per_mol": 0.80}

CNc1ccc2c(NC)nc(C(C)(C)C)cc2n1:

{"conformer": "1", "shape": "C1-N2-C3-C4 171°; C6-C7-N8-C9 170°; N10-C11-C12-C13 -60°", "energy_above_the_lowest_kcal_per_mol": 0.00}
{"conformer": "2", "shape": "C1-N2-C3-C4 -15°; C6-C7-N8-C9 -171°; N10-C11-C12-C13 -61°", "energy_above_the_lowest_kcal_per_mol": 0.81}
{"conformer": "3", "shape": "C1-N2-C3-C4 173°; C6-C7-N8-C9 -170°; N10-C11-C12-C13 1°", "energy_above_the_lowest_kcal_per_mol": 1.80}

O/N=C/n1nc(F)cc1F:

{"conformer": "1", "shape": "H11-O1-N2-C3 180°; N2-C3-N4-N5 179°", "energy_above_the_lowest_kcal_per_mol": 0.00}
{"conformer": "2", "shape": "H11-O1-N2-C3 180°; N2-C3-N4-N5 -1°", "energy_above_the_lowest_kcal_per_mol": 1.33}